## Computed tautomers (isolated molecules, 298.15 K, machine-learned potential, ±2 kJ/mol)

tautomer A	tautomer B	ΔH (A to B) (kJ/mol)	ΔG (A to B) (kJ/mol)
COC(=O)C1CCCC1[N+](=O)[O-]	COC(O)=C1CCCC1[N+](=O)[O-]	82.9	85.2
COC(=O)C1CCCC1[N+](=O)[O-]	COC(=O)C1CCCC1=[N+]([O-])O	43.3	42.5
COC(=O)C1CCCC1[N+](=O)[O-]	COC(O)=C1CCCC1=[N+]([O-])O	92.0	93.2